# Reaction enthalpies from bond strengths, computed (isolated molecules, 298.15 K, bond dissociation enthalpies in kcal/mol, machine-learned potential, ±0.5 kcal/mol)

CC(=O)CC1CCCO1 + hydrogen peroxide, OO -> methanol, CO + O=C(O)CC1CCCO1: ΔH -66.3 kcal/mol
  broken: C-C in CC(=O)CC1CCCO1 84.9, O-O in hydrogen peroxide, OO 50.1
  formed: C-O in methanol, CO 91.8, C-O in O=C(O)CC1CCCO1 109.5